**Isomers (computed, isolated molecules, 298.15 K)**

C6H11ClS (±0.008 eV):

| isomer | relative enthalpy (eV) |
| --- | --- |
| S[C@@H]1CCCC[C@@H]1Cl | 0.013 |
| S[C@@H]1CCCC[C@H]1Cl | 0.000 |

C2H6BNO4 (±0.016 eV):

| isomer | relative enthalpy (eV) |
| --- | --- |
| O=[N+]([O-])CCB(O)O | 4.080 |
| O=N[C@@H](CO)B(O)O | 4.017 |
| O=C(CB(O)O)NO | 2.586 |
| NC(=O)COB(O)O | 0.000 |

C7H7NO2 (±0.02 eV):

| isomer | relative enthalpy (eV) |
| --- | --- |
| Cc1ccccc1[N+](=O)[O-] | 3.559 |
| Nc1ccccc1C(=O)O | 0.000 |